# Enthalpies of homolysis (computed, isolated molecules, 298.15 K, from a machine-learned potential, ±0.5 kcal/mol)

## C=CCCC(C#N)C=C

bond: radicals formed | enthalpy of homolysis (kcal/mol)
C-H: [CH]=CC(C#N)CCC=C + hydrogen atom, [H] | 111.6
C-H: [CH]=CCCC(C#N)C=C + hydrogen atom, [H] | 111.3
C-H: C=[C]C(C#N)CCC=C + hydrogen atom, [H] | 109.1
C-H: C=[C]CCC(C#N)C=C + hydrogen atom, [H] | 107.9
C-C: C=C[CH]CCC=C + [C]#N | 105.9
C-C: vinyl radical, [CH]=C + [CH2]CC(C#N)C=C | 100.7
C-H: C=CC[CH]C(C#N)C=C + hydrogen atom, [H] | 100.7
C-C: C=CCC[CH]C#N + vinyl radical, [CH]=C | 92.1
C-H: C=C[CH]CC(C#N)C=C + hydrogen atom, [H] | 86.3
C-H: C=CCC[C](C#N)C=C + hydrogen atom, [H] | 80.2
C-C: allyl radical, [CH2]C=C + [CH2]C(C#N)C=C | 77.2
C-C: [CH2]CC=C + C=C[CH]C#N | 71.0

## C=CCCC(C)C=C

C-H: [CH]=CCCC(C)C=C + hydrogen atom, [H] | 111.4
C-H: [CH]=CC(C)CCC=C + hydrogen atom, [H] | 111.2
C-H: C=[C]C(C)CCC=C + hydrogen atom, [H] | 107.7
C-H: C=[C]CCC(C)C=C + hydrogen atom, [H] | 107.5
C-H: [CH2]C(C=C)CCC=C + hydrogen atom, [H] | 102.4
C-C: vinyl radical, [CH]=C + [CH2]CC(C)C=C | 100.5
C-H: C=CC[CH]C(C)C=C + hydrogen atom, [H] | 99.5
C-C: C=CCC[CH]C + vinyl radical, [CH]=C | 99.4
C-H: C=C[CH]CC(C)C=C + hydrogen atom, [H] | 85.7
C-H: C=CCC[C](C)C=C + hydrogen atom, [H] | 83.6
C-C: C=C[CH]CCC=C + methyl radical, [CH3] | 75.6
C-C: allyl radical, [CH2]C=C + [CH2]C(C)C=C | 75.5
C-C: [CH2]CC=C + C=C[CH]C | 74.2

## C=CCCC(C=C)C(=O)O

C-H: [CH]=CCCC(C=C)C(=O)O + hydrogen atom, [H] | 111.8
C-H: [CH]=CC(CCC=C)C(=O)O + hydrogen atom, [H] | 111.3
C-H: C=[C]C(CCC=C)C(=O)O + hydrogen atom, [H] | 109.8
O-H: C=CCCC(C=C)C([O])=O + hydrogen atom, [H] | 109.3
C-O: C=CCCC([C]=O)C=C + hydroxyl radical, [OH] | 108.7
C-H: C=[C]CCC(C=C)C(=O)O + hydrogen atom, [H] | 108.2
C-C: vinyl radical, [CH]=C + [CH2]CC(C=C)C(=O)O | 100.9
C-H: C=CC[CH]C(C=C)C(=O)O + hydrogen atom, [H] | 100.0
C-C: C=CCC[CH]C(=O)O + vinyl radical, [CH]=C | 93.2
C-H: C=C[CH]CC(C=C)C(=O)O + hydrogen atom, [H] | 85.5
C-H: C=CCC[C](C=C)C(=O)O + hydrogen atom, [H] | 79.9
C-C: C=C[CH]CCC=C + O=[C]O | 77.7
C-C: allyl radical, [CH2]C=C + [CH2]C(C=C)C(=O)O | 76.2
C-C: [CH2]CC=C + C=C[CH]C(=O)O | 70.7